Calculated enthalpies of isomers (gas phase, 298.15 K, ±0.009 eV):

C8H9ClO2

isomer: enthalpy above the lowest of these (eV)
CC#CC(=O)/C=C\[C@@H](O)CCl: 0.054
CC#CC(=O)/C=C/[C@@H](O)CCl: 0.000

C11H13ClFNO

CO/C(CCCl)=N\Cc1ccc(F)cc1: 0.155
CO/C(CCCl)=N/Cc1ccc(F)cc1: 0.000

C7H13ClO2S

CS(=O)(=O)[C@@H]1CCCC[C@H]1Cl: 0.009
CS(=O)(=O)[C@@H]1CCCC[C@@H]1Cl: 0.000